**Bond dissociation enthalpy by substituent, computed (isolated molecules, 298.15 K, ±2 kJ/mol)**

substituent                molecule                                                          product                              bond dissociation enthalpy (kJ/mol)
4-fluorophenyl             (4-fluorophenyl)benzene (Fc1ccc(-c2ccccc2)cc1)                    Fc1ccc(-c2c[c]ccc2)cc1 + [H]         471
methylsulfonyl             methylsulfonylbenzene (CS(=O)(=O)c1ccccc1)                        CS(=O)(=O)c1c[c]ccc1 + [H]           474
trifluoromethyl            trifluoromethylbenzene (FC(F)(F)c1ccccc1)                         FC(F)(F)c1c[c]ccc1 + [H]             474
hydroxymethyl              benzyl alcohol (OCc1ccccc1)                                       OCc1c[c]ccc1 + [H]                   471
4-(trifluoromethyl)phenyl  (4-(trifluoromethyl)phenyl)benzene (FC(F)(F)c1ccc(-c2ccccc2)cc1)  FC(F)(F)c1ccc(-c2c[c]ccc2)cc1 + [H]  472
carboxy                    benzoic acid (O=C(O)c1ccccc1)                                     O=C(O)c1c[c]ccc1 + [H]               473
2-hydroxyethyl             (2-hydroxyethyl)benzene (OCCc1ccccc1)                             OCCc1c[c]ccc1 + [H]                  471
4-chlorophenyl             (4-chlorophenyl)benzene (Clc1ccc(-c2ccccc2)cc1)                   Clc1ccc(-c2c[c]ccc2)cc1 + [H]        471

substituent     molecule                 product                        bond dissociation enthalpy (kJ/mol)
methylsulfinyl  CS(=O)NC(=O)NC(C)(C)C    CS([NH])=O + CC(C)(C)N[C]=O    340
H               CC(C)(C)NC(N)=O          CC(C)(C)N[C]=O + [NH2]         398
isopropyl       CC(C)NC(=O)NC(C)(C)C     CC(C)[NH] + CC(C)(C)N[C]=O     389
hydroxymethyl   CC(C)(C)NC(=O)NCO        CC(C)(C)N[C]=O + [NH]CO        398
4-pyridyl       CC(C)(C)NC(=O)Nc1ccncc1  CC(C)(C)N[C]=O + [NH]c1ccncc1  349
chloro          CC(C)(C)NC(=O)NCl        CC(C)(C)N[C]=O + [NH]Cl        337

substituent      molecule                   product                             bond dissociation enthalpy (kJ/mol)
methylsulfonyl   CC(=O)NCC(C)(C)S(C)(=O)=O  CC(=O)N[CH]C(C)(C)S(C)(=O)=O + [H]  383
isopropyl        CC(=O)NCC(C)(C)C(C)C       CC(=O)N[CH]C(C)(C)C(C)C + [H]       393
cyclopropyl      CC(=O)NCC(C)(C)C1CC1       CC(=O)N[CH]C(C)(C)C1CC1 + [H]       398
dimethylamino    CC(=O)NCC(C)(C)N(C)C       CC(=O)N[CH]C(C)(C)N(C)C + [H]       384
cyano            CC(=O)NCC(C)(C)C#N         CC(=O)N[CH]C(C)(C)C#N + [H]         399
phenyl           CC(=O)NCC(C)(C)c1ccccc1    CC(=O)N[CH]C(C)(C)c1ccccc1 + [H]    392
bromo            CC(=O)NCC(C)(C)Br          CC(=O)N[CH]C(C)(C)Br + [H]          387
trifluoromethyl  CC(=O)NCC(C)(C)C(F)(F)F    CC(=O)N[CH]C(C)(C)C(F)(F)F + [H]    396